## Calculated electron affinities of radicals (gas phase, 298.15 K, from a machine-learned potential, ±0.019 eV)

radical	anion	electron affinity (eV)
CCC(=O)[C]1CS1	CCC(=O)[C-]1CS1	1.763
C[CH]C(=O)C1CS1	C[CH-]C(=O)C1CS1	1.970
C=CC(=C)[S]	C=CC(=C)[S-]	2.297
CC(C)CSC[S]	CC(C)CSC[S-]	2.397
CC(C[S])OO	CC(C[S-])OO	2.596
[O]C(=O)c1cnco1	O=C([O-])c1cnco1	3.977